**Conformers, computed (gas phase, atoms numbered as in the SMILES, hydrogens last, machine-learned potential, ±0.1 kcal/mol)**

FC(F)(F)[C@@H]1CN1:

| conformer | shape | relative energy (kcal/mol) |
| --- | --- | --- |
| 1 | F1-C2-C5-C6 -88° | 0.00 |
| 2 | F1-C2-C5-C6 28° | 0.25 |

N#C[C@@H]1CN1:

| conformer | shape | relative energy (kcal/mol) |
| --- | --- | --- |
| 1 | differs in other angles | 0.00 |
| 2 | differs in other angles | 0.91 |

N[C@@H]1CN1:

| conformer | shape | relative energy (kcal/mol) |
| --- | --- | --- |
| 1 | H5-N1-C2-C3 31° | 0.00 |
| 2 | H5-N1-C2-C3 145° | 1.41 |